**Calculated proton affinities (gas phase, 298.15 K, ±2 kJ/mol)**

COc1cccc(C(=O)NCCl)c1

ion formed: atom | proton affinity (kJ/mol)
- COc1cccc(C(=[OH+])NCCl)c1: O | 887
- C[OH+]c1cccc(C(=O)NCCl)c1: O | 772

COc1cccc(C(=O)NCF)c1

- COc1cccc(C(=[OH+])NCF)c1: O | 883
- C[OH+]c1cccc(C(=O)NCF)c1: O | 769

COc1cccc(C(=O)NCN)c1

- COc1cccc(C(=O)NC[NH3+])c1: N | 935
- COc1cccc(C(=[OH+])NCN)c1: O | 921
- C[OH+]c1cccc(C(=O)NCN)c1: O | 781

COc1cccc(C(=O)NCNC(C)=O)c1

- COc1cccc(C(=O)NCNC(C)=[OH+])c1: O | 948
- COc1cccc(C(=[OH+])NCNC(C)=O)c1: O | 918

COc1cccc(C(=O)NCOC(C)=O)c1

- COc1cccc(C(=[OH+])NCOC(C)=O)c1: O | 928
- C[OH+]c1cccc(C(=O)NCOC(C)=O)c1: O | 799

COc1cccc(C(=O)NCS(C)(=O)=O)c1

- COc1cccc(C(=[OH+])NCS(C)(=O)=O)c1: O | 887
- C[OH+]c1cccc(C(=O)NCS(C)(=O)=O)c1: O | 765